**Bond dissociation enthalpy by substituent (computed, isolated molecules, 298.15 K, ±0.6 kcal/mol)**

| substituent | molecule | product | bond dissociation enthalpy (kcal/mol) |
| --- | --- | --- | --- |
| H | NCC(=O)NCOC(F)(F)F | [NH]C(=O)CN + [CH2]OC(F)(F)F | 100.4 |
| cyanomethyl | N#CCC(N)C(=O)NCOC(F)(F)F | N#CCC(N)C([NH])=O + [CH2]OC(F)(F)F | 100.5 |
| carbamoyl | NC(=O)C(N)C(=O)NCOC(F)(F)F | [NH]C(=O)C(N)C(N)=O + [CH2]OC(F)(F)F | 100.5 |
| vinyl | C=CC(N)C(=O)NCOC(F)(F)F | C=CC(N)C([NH])=O + [CH2]OC(F)(F)F | 101.3 |
| trimethylsilyl | C[Si](C)(C)C(N)C(=O)NCOC(F)(F)F | C[Si](C)(C)C(N)C([NH])=O + [CH2]OC(F)(F)F | 102.5 |
| formyl | NC(C=O)C(=O)NCOC(F)(F)F | [NH]C(=O)C(N)C=O + [CH2]OC(F)(F)F | 103.3 |

| substituent | molecule | product | bond dissociation enthalpy (kcal/mol) |
| --- | --- | --- | --- |
| bromo | CC(=O)CC(C)CBr | C[C](CBr)CC(C)=O + [H] | 94.3 |
| hydroxymethyl | CC(=O)CC(C)CCO | C[C](CCO)CC(C)=O + [H] | 95.7 |
| phenyl | CC(=O)CC(C)Cc1ccccc1 | C[C](CC(C)=O)Cc1ccccc1 + [H] | 96.0 |
| carboxy | CC(=O)CC(C)CC(=O)O | C[C](CC(C)=O)CC(=O)O + [H] | 96.4 |
| trifluoromethyl | CC(=O)CC(C)CC(F)(F)F | C[C](CC(C)=O)CC(F)(F)F + [H] | 96.5 |
| cyclopropyl | CC(=O)CC(C)CC1CC1 | C[C](CC(C)=O)CC1CC1 + [H] | 96.8 |
| vinyl | C=CCC(C)CC(C)=O | C=CC[C](C)CC(C)=O + [H] | 96.8 |
| methyl | CCC(C)CC(C)=O | CC[C](C)CC(C)=O + [H] | 96.9 |
| dimethylamino | CC(=O)CC(C)CN(C)C | C[C](CC(C)=O)CN(C)C + [H] | 97.2 |
| methylthio | CSCC(C)CC(C)=O | CSC[C](C)CC(C)=O + [H] | 97.3 |
| acetamido | CC(=O)CC(C)CNC(C)=O | C[C](CNC(C)=O)CC(C)=O + [H] | 97.4 |
| ethynyl | C#CCC(C)CC(C)=O | C#CC[C](C)CC(C)=O + [H] | 97.8 |

| substituent | molecule | product | bond dissociation enthalpy (kcal/mol) |
| --- | --- | --- | --- |
| ethynyl | C#CCC#CC | C#C[CH2] + [C]#CC | 110.3 |
| cyano | CC#CCC#N | [C]#CC + [CH2]C#N | 114.1 |
| dimethylamino | CC#CCN(C)C | [C]#CC + [CH2]N(C)C | 115.5 |
| formyl | CC#CCC=O | [C]#CC + [CH2]C=O | 116.2 |
| acetyl | CC#CCC(C)=O | [C]#CC + [CH2]C(C)=O | 117.8 |
| acetoxy | CC#CCOC(C)=O | [C]#CC + [CH2]OC(C)=O | 121.0 |
| cyclopropyl | CC#CCC1CC1 | [C]#CC + [CH2]C1CC1 | 121.3 |
| methyl | CC#CCC | [C]#CC + [CH2]C | 123.6 |
| benzyl | CC#CCCc1ccccc1 | [C]#CC + [CH2]Cc1ccccc1 | 124.7 |
| fluoromethyl | CC#CCCF | [C]#CC + [CH2]CF | 125.0 |
| H | CC#CC | [CH3] + [C]#CC | 125.1 |
| aminomethyl | CC#CCCN | [C]#CC + [CH2]CN | 125.3 |